Conformers of C/C(=C\CC(=O)O)c1ccncc1 (calculated, gas phase, atoms numbered as in the SMILES, hydrogens last, machine-learned potential, ±0.4 kJ/mol)

conformer: shape, relative energy (kJ/mol)
- 1: C2-C3-C4-C5 143°; C3-C4-C5-O6 9°; C4-C5-O7-H20 -179°; C1-C2-C8-C9 29°, 0.0
- 2: C2-C3-C4-C5 -168°; C3-C4-C5-O6 -2°; C4-C5-O7-H20 180°; C1-C2-C8-C9 154°, 0.1
- 3: C2-C3-C4-C5 82°; C3-C4-C5-O6 -104°; C4-C5-O7-H20 -177°; C1-C2-C8-C9 151°, 1.5
- 4: C2-C3-C4-C5 106°; C3-C4-C5-O6 -115°; C4-C5-O7-H20 -178°; C1-C2-C8-C9 33°, 2.2